Computed isomers of C8H13NOSi (gas phase, 298.15 K, ±0.5 kcal/mol)

| isomer | enthalpy above the lowest of these (kcal/mol) |
| --- | --- |
| C#CCC(=O)/N=C\[Si](C)(C)C | 65.1 |
| C#C/C=N/C(=O)C[Si](C)(C)C | 58.0 |
| N[C@](O)(C[SiH3])c1ccccc1 | 35.7 |
| C[Si](C)(C)CC(=O)/C=C/C#N | 26.3 |
| CCCO[SiH2]c1ccncc1 | 18.2 |
| NCO[SiH2]Cc1ccccc1 | 9.8 |
| C[SiH2]OCc1ccc(N)cc1 | 7.6 |
| C[Si](C)(C)n1ccc(=O)cc1 | 0.0 |